Bond dissociation enthalpies, calculated (gas phase, 298.15 K, some bonds left out, from a machine-learned potential, ±1.9 kJ/mol):

C[SiH2]C(F)F

bond: radicals formed | bond dissociation enthalpy (kJ/mol)
C-Si: [CH3] (methyl radical) + FC(F)[SiH2] | 384
C-Si: C[SiH2] + F[CH]F | 347
C-F: C[SiH2][CH]F + [F] (fluorine atom) | 466
C-H: [CH2][SiH2]C(F)F + [H] (hydrogen atom) | 427
Si-H: C[SiH]C(F)F + [H] (hydrogen atom) | 392
C-H: C[SiH2][C](F)F + [H] (hydrogen atom) | 392

CCOP(OC)OC

C-C: [CH3] (methyl radical) + [CH2]OP(OC)OC | 372
C-O: [CH2]C (ethyl radical) + COP([O])OC | 246
O-P: CC[O] + CO[P]OC | 400
O-P: CCO[P]OC + C[O] (methoxy radical) | 398
C-O: CCOP([O])OC + [CH3] (methyl radical) | 239
C-H: [CH2]COP(OC)OC + [H] (hydrogen atom) | 430
C-H: C[CH]OP(OC)OC + [H] (hydrogen atom) | 403
C-H: [CH2]OP(OC)OCC + [H] (hydrogen atom) | 409

CC(O)C(=O)OCC=O

C-C: [CH3] (methyl radical) + O=CCOC(=O)[CH]O | 320
C-O: C[CH]C(=O)OCC=O + [OH] (hydroxyl radical) | 374
C-C: C[CH]O + O=[C]OCC=O | 385
C-O: CC(O)[C]=O + [O]CC=O | 423
C-O: CC(O)C([O])=O + [CH2]C=O | 344
C-C: [CH2]OC(=O)C(C)O + [CH]=O (formyl radical) | 340
C-H: [CH2]C(O)C(=O)OCC=O + [H] (hydrogen atom) | 432
C-H: C[C](O)C(=O)OCC=O + [H] (hydrogen atom) | 350
O-H: CC([O])C(=O)OCC=O + [H] (hydrogen atom) | 460
C-H: CC(O)C(=O)O[CH]C=O + [H] (hydrogen atom) | 376
C-H: CC(O)C(=O)OC[C]=O + [H] (hydrogen atom) | 376

C=CCCP(=O)(O)O

C-C: [CH]=C (vinyl radical) + [CH2]CP(=O)(O)O | 418
C-C: [CH2]C=C (allyl radical) + [CH2]P(=O)(O)O | 315
C-P: [CH2]CC=C + O=[P](O)O | 387
O-P: C=CCC[P](=O)O + [OH] (hydroxyl radical) | 507
C-H: C=[C]CCP(=O)(O)O + [H] (hydrogen atom) | 452
C-H: C=C[CH]CP(=O)(O)O + [H] (hydrogen atom) | 356
C-H: C=CC[CH]P(=O)(O)O + [H] (hydrogen atom) | 418
O-H: C=CCCP([O])(=O)O + [H] (hydrogen atom) | 480

N#CC(Br)CS

C-C: [C]#N + SC[CH]Br | 472
C-Br: N#C[CH]CS + [Br] (bromine atom) | 245
C-C: N#C[CH]Br + [CH2]S | 318
C-S: [CH2]C(Br)C#N + [SH] (sulfanyl radical) | 309
C-H: N#C[C](Br)CS + [H] (hydrogen atom) | 379
C-H: N#CC(Br)[CH]S + [H] (hydrogen atom) | 390
S-H: N#CC(Br)C[S] + [H] (hydrogen atom) | 370

N#CN(CO)C(=O)O

C-N: [C]#N + O=C(O)[N]CO | 473
C-N: N#C[N]C(=O)O + [CH2]O | 364
C-O: [CH2]N(C#N)C(=O)O + [OH] (hydroxyl radical) | 393
C-N: N#C[N]CO + O=[C]O | 362
C-O: N#CN([C]=O)CO + [OH] (hydroxyl radical) | 461
C-H: N#CN([CH]O)C(=O)O + [H] (hydrogen atom) | 399
O-H: N#CN(C[O])C(=O)O + [H] (hydrogen atom) | 446
O-H: N#CN(CO)C([O])=O + [H] (hydrogen atom) | 468

ClC1CCCCC1 (chlorocyclohexane)

C-Cl: [Cl] (chlorine atom) + [CH]1CCCCC1 | 362
C-H: Cl[C]1CCCCC1 + [H] (hydrogen atom) | 404
C-H: ClC1[CH]CCCC1 + [H] (hydrogen atom) | 412
C-H: ClC1C[CH]CCC1 + [H] (hydrogen atom) | 414
C-H: ClC1CC[CH]CC1 + [H] (hydrogen atom) | 416

N#Cc1cc(F)c(O)o1

C-C: [C]#N + Oc1o[c]cc1F | 580
C-F: N#Cc1c[c]c(O)o1 + [F] (fluorine atom) | 526
C-O: N#Cc1cc(F)[c]o1 + [OH] (hydroxyl radical) | 498
C-H: N#Cc1[c]c(F)c(O)o1 + [H] (hydrogen atom) | 512
O-H: N#Cc1cc(F)c([O])o1 + [H] (hydrogen atom) | 278